Electron affinities of radicals, computed (isolated molecules, 298.15 K, from a machine-learned potential, ±0.5 kcal/mol)

radical: anion; electron affinity (kcal/mol)
N#C[C]1CC(C2CC2)CO1: N#C[C-]1CC(C2CC2)CO1; 23.8
N#C[C]1CC(Cc2ccccc2)CO1: N#C[C-]1CC(Cc2ccccc2)CO1; 26.0
N#C[C]1CC(N)CO1: N#C[C-]1CC(N)CO1; 26.2
N#C[C]1CC(c2ccccc2)CO1: N#C[C-]1CC(c2ccccc2)CO1; 28.3
N#C[C]1CC(O)CO1: N#C[C-]1CC(O)CO1; 28.4
N#C[C]1CC(CO)CO1: N#C[C-]1CC(CO)CO1; 29.9
N#C[C]1CC(Cl)CO1: N#C[C-]1CC(Cl)CO1; 32.5
N#CC1COC(C[NH])C1: N#CC1COC(C[NH-])C1; 33.0
N#C[C]1COC(CN)C1: N#C[C-]1COC(CN)C1; 36.9
N#CC1CC([NH])CO1: N#CC1CC([NH-])CO1; 37.4
N#CC1CO[C](C=O)C1: N#CC1CO[C-](C=O)C1; 38.5
N#C[C]1COC(CO)C1: N#C[C-]1COC(CO)C1; 40.3
N#C[C]1COC(C=O)C1: N#C[C-]1COC(C=O)C1; 45.7
N#C[C]1COC(C(F)(F)F)C1: N#C[C-]1COC(C(F)(F)F)C1; 45.8
N#C[C]1COC(Br)C1: N#C[C-]1COC(Br)C1; 45.8
N#CC1CC(C[O])CO1: N#CC1CC(C[O-])CO1; 57.7
N#CC1COC(C[O])C1: N#CC1COC(C[O-])C1; 59.6
N#CC1CC([O])CO1: N#CC1CC([O-])CO1; 63.0